Geometry and vibrations (calculated, isolated molecules, Å, at the energy minimum):

NC(=O)CN(c1cnc[nH]1)[C@@H]1SC[C@H]([N+](=O)[O-])C[C@H]1OC(F)(F)F, C11H14F3N5O4S

38
NC(=O)CN(c1cnc[nH]1)[C@@H]1SC[C@H]([N+](=O)[O-])C[C@H]1OC(F)(F)F C11H14F3N5O4S
H 2.663 0.441 -2.154
O -0.638 0.233 3.331
N -0.490 2.464 3.606
H 0.797 -0.476 1.452
O 0.804 2.275 -3.839
S 1.772 1.376 0.431
H 0.009 -1.741 -0.553
H -0.223 2.350 4.567
H -3.400 -2.974 1.699
F 3.337 -3.211 -0.022
C -1.103 1.630 1.413
F 1.430 -3.078 0.977
H -2.179 1.804 1.388
N 1.482 1.279 -3.636
C -2.683 -0.822 -0.534
O 2.025 0.606 -4.496
C 2.083 -2.831 -0.166
N -3.439 -1.899 -0.136
C -1.804 -0.463 0.452
N -2.024 -1.356 1.482
C -0.712 1.360 2.864
O 2.070 -1.532 -0.491
H -2.810 -0.363 -1.499
H -0.423 3.371 3.186
C 1.410 1.948 -1.244
C 1.641 0.808 -2.214
F 1.513 -3.598 -1.102
H 0.836 -1.109 -2.761
H 2.090 2.774 -1.439
H 0.387 2.312 -1.311
C 0.758 -0.955 -0.635
H -0.609 2.540 1.075
C -3.018 -2.183 1.077
C 0.653 -0.335 -2.017
H -1.583 -1.270 2.387
H -0.362 0.043 -2.146
C 0.559 0.037 0.515
N -0.819 0.545 0.489

Harmonic vibrations (cm^-1): 14, 16, 23, 38, 40, 50, 56, 87, 92, 106, 137, 148, 170, 194, 217, 228, 243, 277, 283, 304, 317, 348, 355, 370, 416, 444, 480, 492, 504, 514, 532, 606, 620, 633, 638, 655, 678, 691, 697, 719, 731, 741, 763, 780, 814, 843, 846, 849, 864, 895, 908, 927, 952, 968, 982, 1001, 1027, 1068, 1090, 1108, 1111, 1124, 1144, 1151, 1176, 1192, 1194, 1248, 1255, 1268, 1278, 1285, 1296, 1312, 1321, 1326, 1333, 1344, 1372, 1382, 1385, 1388, 1415, 1426, 1432, 1440, 1455, 1467, 1487, 1507, 1608, 1622, 1634, 1750, 3036, 3058, 3067, 3080, 3099, 3108, 3116, 3129, 3143, 3252, 3260, 3564, 3606, 3744
Zero-point energy: 175.8 kcal/mol
Entropy at 298.15 K (vibrations below 60 cm^-1 counted as 60): 659.7 J/(mol K)
Rotational constants (GHz): 0.241, 0.188, 0.156

NC(=O)CN[C@@]12CCCC[C@@H]1CC[C@@H]2Cl, C11H19ClN2O

34
NC(=O)CN[C@@]12CCCC[C@@H]1CC[C@@H]2Cl C11H19ClN2O
H 1.155 -2.123 -1.130
C -0.705 1.749 -2.025
H 0.246 2.271 -2.125
C 0.350 -3.753 -0.071
H -1.425 2.919 1.135
H 2.003 -0.741 0.123
C -0.702 0.928 0.836
H 0.047 -0.123 2.573
H -0.483 -2.535 -1.585
C -1.553 2.458 -0.980
H 0.006 1.627 2.783
H 0.222 -0.175 -2.348
H -1.190 1.779 -3.001
H -1.711 3.499 -1.263
C 1.523 0.231 0.107
H -1.422 -0.239 -1.743
H -1.702 0.524 1.031
H -2.540 1.989 -0.919
C -0.864 2.374 0.373
H 2.365 0.437 2.111
H 0.612 -4.578 1.772
C -0.468 0.290 -1.643
C 0.177 -2.390 -0.727
N 0.489 -3.717 1.273
C 1.612 0.910 1.483
Cl 2.459 1.141 -1.126
H -1.257 -1.453 0.354
H 0.116 2.853 0.298
C 0.007 0.038 -0.205
C 0.199 0.828 2.068
H 0.392 -2.837 1.746
O 0.393 -4.771 -0.734
H 1.908 1.949 1.350
N -0.259 -1.360 0.209

Harmonic vibrations (cm^-1): 35, 37, 49, 89, 150, 174, 202, 217, 237, 257, 274, 323, 339, 371, 386, 407, 430, 462, 499, 545, 548, 579, 616, 632, 692, 726, 782, 815, 828, 853, 880, 893, 896, 922, 946, 962, 975, 1005, 1038, 1044, 1057, 1081, 1089, 1099, 1117, 1130, 1147, 1174, 1186, 1210, 1240, 1248, 1270, 1278, 1290, 1304, 1322, 1331, 1345, 1352, 1355, 1366, 1376, 1386, 1390, 1395, 1404, 1476, 1484, 1490, 1494, 1497, 1499, 1508, 1510, 1589, 1772, 3005, 3014, 3015, 3028, 3042, 3051, 3063, 3074, 3077, 3080, 3080, 3088, 3106, 3106, 3120, 3135, 3501, 3592, 3741
Zero-point energy: 187.7 kcal/mol
Entropy at 298.15 K (vibrations below 60 cm^-1 counted as 60): 501.6 J/(mol K)
Rotational constants (GHz): 0.789, 0.344, 0.339

NC(=O)CN[C@@]12CCCC[C@@H]1CC[C@H]2Cl, C11H19ClN2O

34
NC(=O)CN[C@@]12CCCC[C@@H]1CC[C@H]2Cl C11H19ClN2O
H -2.341 -1.917 0.327
C 0.331 -2.268 1.039
H -0.961 -1.653 2.664
N 3.269 1.268 0.143
H -3.665 0.305 -0.983
C 1.188 2.152 -0.707
H 1.976 -1.059 0.373
C 0.302 -0.711 -0.935
C -1.585 0.910 -1.008
C -1.179 -0.230 1.068
H 0.019 2.011 0.943
C -2.456 -0.843 0.467
H -0.424 -2.924 0.598
H -1.292 1.116 -2.034
H 0.441 -0.627 2.412
C -0.335 -1.196 1.894
H -1.474 0.607 1.707
C 1.158 -1.629 -0.068
C -2.681 -0.147 -0.893
O 3.186 1.970 -2.015
H -0.439 -1.320 -1.457
N 0.526 1.377 0.341
H 0.908 -0.238 -1.712
H 1.198 3.205 -0.420
C -0.426 0.376 -0.130
C 2.641 1.769 -0.945
H 4.217 0.956 0.054
H 0.962 -2.899 1.666
Cl -2.186 2.485 -0.368
H 1.612 -2.395 -0.699
H 0.686 2.100 -1.674
H -2.578 -0.854 -1.716
H 2.704 1.001 0.930
H -3.301 -0.700 1.138

Harmonic vibrations (cm^-1): 37, 43, 78, 94, 96, 172, 180, 197, 256, 288, 315, 331, 347, 356, 370, 394, 467, 508, 518, 540, 562, 603, 610, 676, 695, 706, 749, 794, 810, 833, 864, 885, 900, 910, 933, 950, 980, 1013, 1030, 1056, 1058, 1070, 1095, 1102, 1108, 1126, 1155, 1176, 1188, 1211, 1229, 1262, 1265, 1282, 1295, 1307, 1318, 1326, 1336, 1360, 1363, 1372, 1374, 1382, 1388, 1397, 1407, 1472, 1485, 1489, 1494, 1496, 1504, 1515, 1519, 1596, 1769, 3021, 3028, 3034, 3036, 3052, 3053, 3062, 3070, 3071, 3077, 3080, 3101, 3103, 3107, 3116, 3130, 3536, 3586, 3733
Zero-point energy: 187.9 kcal/mol
Entropy at 298.15 K (vibrations below 60 cm^-1 counted as 60): 500.5 J/(mol K)
Rotational constants (GHz): 0.691, 0.474, 0.333

NC(=O)CNNc1cnno1, C4H7N5O2

18
NC(=O)CNNc1cnno1 C4H7N5O2
H 0.734 1.734 -0.117
H -0.175 -0.669 -1.485
C 1.793 -2.200 0.753
C 0.170 1.228 -0.900
O 0.018 -2.299 2.053
H -2.486 3.282 -0.721
O -2.187 0.801 -0.876
H -0.791 3.627 -0.684
N 1.987 -3.198 1.668
C 0.565 -1.669 1.032
C -1.299 1.634 -0.839
H -1.136 -0.678 0.564
N -0.127 -0.620 0.497
N 1.029 -3.327 2.449
N -1.536 2.963 -0.766
H 2.508 -1.945 -0.002
H 0.577 1.535 -1.865
N 0.358 -0.198 -0.761

Harmonic vibrations (cm^-1): 39, 58, 79, 112, 172, 206, 272, 295, 337, 385, 489, 493, 554, 633, 648, 664, 674, 730, 758, 794, 827, 937, 958, 983, 1050, 1092, 1120, 1130, 1197, 1287, 1291, 1313, 1364, 1425, 1458, 1460, 1493, 1546, 1633, 1650, 1766, 3056, 3113, 3324, 3477, 3527, 3608, 3747
Zero-point energy: 84.7 kcal/mol
Entropy at 298.15 K (vibrations below 60 cm^-1 counted as 60): 428.2 J/(mol K)
Rotational constants (GHz): 3.866, 0.481, 0.451

NC(=O)COC(=O)c1cc(C(=O)CC2CCNCC2)ncn1, C14H18N4O4

40
NC(=O)COC(=O)c1cc(C(=O)CC2CCNCC2)ncn1 C14H18N4O4
H -0.550 -1.465 3.296
C 1.238 1.059 2.361
C -0.052 0.218 0.577
H -4.140 -2.365 -4.790
H 2.975 1.040 7.655
O -0.050 1.088 -1.604
N -2.102 -2.340 -5.208
C 3.450 2.712 4.791
C -0.507 0.243 -0.865
N 0.741 0.131 3.183
C -0.601 -1.385 -3.550
H 2.258 0.822 6.080
H -2.444 -0.546 -0.728
H -2.927 -2.639 -2.674
H -3.914 -1.177 -2.607
C -0.922 -1.502 -5.031
H 4.407 2.628 4.281
H -2.275 -2.484 -6.193
H 0.277 -0.754 -3.410
H 1.279 1.909 0.375
O 2.750 2.897 2.236
H -3.482 -0.733 -4.981
C 3.627 2.345 6.250
O 4.406 2.978 6.933
C -3.043 -1.632 -3.084
N 2.880 1.314 6.695
H 3.109 3.742 4.718
C 2.242 2.036 2.904
C -1.791 -0.812 -2.781
C -0.138 -0.709 2.642
H -0.372 -2.382 -3.162
H -1.218 -1.755 -0.911
C 0.871 1.154 1.029
C -1.529 -0.776 -1.285
H -0.088 -1.956 -5.564
C -3.273 -1.739 -4.583
H -1.955 0.213 -3.129
N -0.563 -0.719 1.378
O 2.492 1.828 4.196
H -1.070 -0.490 -5.441

Harmonic vibrations (cm^-1): 12, 20, 31, 37, 38, 54, 69, 90, 118, 133, 155, 161, 197, 209, 244, 254, 286, 307, 322, 351, 363, 394, 428, 443, 456, 464, 474, 508, 528, 546, 567, 590, 606, 680, 698, 727, 752, 800, 809, 814, 824, 845, 868, 898, 917, 939, 944, 962, 990, 1001, 1008, 1008, 1026, 1036, 1049, 1072, 1112, 1113, 1130, 1133, 1156, 1177, 1183, 1210, 1212, 1230, 1254, 1255, 1288, 1294, 1308, 1325, 1334, 1344, 1358, 1359, 1384, 1393, 1413, 1420, 1430, 1432, 1444, 1476, 1488, 1488, 1491, 1493, 1506, 1514, 1591, 1623, 1631, 1760, 1779, 1796, 2933, 2938, 3020, 3024, 3025, 3032, 3072, 3076, 3084, 3086, 3088, 3095, 3143, 3198, 3237, 3537, 3600, 3741
Zero-point energy: 203.5 kcal/mol
Entropy at 298.15 K (vibrations below 60 cm^-1 counted as 60): 630.8 J/(mol K)
Rotational constants (GHz): 1.169, 0.079, 0.076

NC(=O)COC(=O)c1cnccc1CCCn1cnnn1, C12H14N6O3

35
NC(=O)COC(=O)c1cnccc1CCCn1cnnn1 C12H14N6O3
H -1.880 -1.468 -4.403
H -0.204 -0.349 1.213
H -0.765 3.865 0.899
C -0.997 1.109 -2.659
N -1.224 0.362 -3.739
H 0.630 4.382 -0.077
C 1.111 3.155 1.590
C -1.952 -1.381 -2.258
H 2.068 -3.771 2.107
C 0.177 3.554 0.459
H -2.402 -2.176 0.123
N 3.505 -2.191 2.110
C -1.937 -1.196 0.244
H -0.842 -1.766 2.011
O -0.040 2.532 -0.524
N 1.773 1.989 1.447
C -1.726 -0.605 -1.125
C -1.016 1.651 -0.233
N 2.417 -0.911 0.720
C -1.233 0.690 -1.348
C -0.632 -1.334 1.032
C 2.394 -2.804 1.769
N 3.486 -1.014 1.440
H -2.617 -0.571 0.819
O 1.224 3.901 2.542
N 1.712 -2.036 0.910
C -1.699 -0.865 -3.522
H 0.145 -3.245 0.332
O -1.637 1.660 0.800
C 0.400 -2.187 0.306
H -0.614 2.104 -2.836
H 1.746 1.450 0.602
H -2.325 -2.391 -2.155
H 0.496 -1.884 -0.735
H 2.459 1.744 2.139

Harmonic vibrations (cm^-1): 26, 31, 34, 45, 58, 76, 81, 91, 113, 127, 163, 188, 227, 284, 293, 329, 339, 348, 382, 400, 422, 441, 453, 506, 531, 552, 591, 597, 675, 678, 710, 731, 736, 760, 765, 789, 818, 846, 859, 865, 879, 895, 966, 988, 1006, 1008, 1013, 1039, 1050, 1055, 1081, 1086, 1088, 1126, 1135, 1160, 1198, 1205, 1225, 1242, 1271, 1272, 1300, 1305, 1311, 1328, 1340, 1354, 1383, 1385, 1411, 1418, 1438, 1465, 1468, 1488, 1490, 1512, 1527, 1532, 1607, 1619, 1636, 1773, 1784, 3051, 3062, 3075, 3105, 3114, 3124, 3135, 3170, 3174, 3191, 3200, 3289, 3595, 3725
Zero-point energy: 171.3 kcal/mol
Entropy at 298.15 K (vibrations below 60 cm^-1 counted as 60): 595.8 J/(mol K)
Rotational constants (GHz): 0.337, 0.279, 0.181